**Calculated enthalpies of isomers of C13H21FO4S3 (isolated molecules, 298.15 K, machine-learned potential, ±1.3 kJ/mol)**

{"isomer": "CS(=O)(=O)[C@H]1CS[C@H](F)[C@H](OC(=O)[C@@H]2CCCCCS2)C1", "relative_enthalpy_kj_per_mol": 0.0}
{"isomer": "CS(=O)(=O)[C@H]1CS[C@H](F)[C@H](OC(=O)[C@H]2CCCCCS2)C1", "relative_enthalpy_kj_per_mol": 7.4}
{"isomer": "CS(=O)(=O)[C@H]1CS[C@H](F)[C@@H](OC(=O)[C@H]2CCCCCS2)C1", "relative_enthalpy_kj_per_mol": 8.8}